**Conformers (computed, isolated molecules, atoms numbered as in the SMILES, hydrogens last, ±0.4 kJ/mol)**

C=C(C)C/C=C\c1ccc(F)cc1

conformer	shape	energy above the lowest (kJ/mol)
1	C1-C2-C4-C5 7°; C2-C4-C5-C6 -104°; C5-C6-C7-C8 -142°	0.00
2	C1-C2-C4-C5 130°; C2-C4-C5-C6 -106°; C5-C6-C7-C8 -142°	3.88
3	C1-C2-C4-C5 -112°; C2-C4-C5-C6 -131°; C5-C6-C7-C8 -42°	4.18
4	C1-C2-C4-C5 11°; C2-C4-C5-C6 -111°; C5-C6-C7-C8 -86°	9.71

CP(C)[C@]1(/C=N/c2ncco2)NC[C@H]1NC(=O)NC1CCCCC1

conformer	shape	energy above the lowest (kJ/mol)
1	C1-P2-C4-C5 69°; P2-C4-C5-N6 -113°; C5-N6-C7-N8 19°; C13-C14-N15-C16 171°; C14-N15-C16-O17 13°; N18 on C19 equatorial	0.00
2	C1-P2-C4-C5 172°; P2-C4-C5-N6 -125°; C5-N6-C7-N8 178°; C13-C14-N15-C16 172°; C14-N15-C16-O17 -172°; N18 on C19 equatorial	4.66
3	C1-P2-C4-C5 77°; P2-C4-C5-N6 -107°; C5-N6-C7-N8 175°; C13-C14-N15-C16 176°; C14-N15-C16-O17 -165°; N18 on C19 equatorial	10.64
4	C1-P2-C4-C5 48°; P2-C4-C5-N6 95°; C5-N6-C7-N8 -167°; C13-C14-N15-C16 -76°; C14-N15-C16-O17 14°; N18 on C19 equatorial; hydrogen bond N15-H···N6 2.14 Å	20.60
5	C1-P2-C4-C5 -33°; P2-C4-C5-N6 -114°; C5-N6-C7-N8 29°; C13-C14-N15-C16 171°; C14-N15-C16-O17 17°	25.51